A distorted molecule: calculated positions (Å) and forces (kcal/mol/Å, ±0.2); atoms in the order of the SMILES, hydrogens last

C=C[C@@H](CC(=O)O)OC(=O)C[SiH3]:

Energy above the relaxed shape: 266.9 kcal/mol

{"atoms": ["C", "C", "C", "C", "C", "O", "O", "O", "C", "O", "C", "Si", "H", "H", "H", "H", "H", "H", "H", "H", "H", "H", "H", "H"],
 "positions": [[-1.816, 1.551, 2.514], [-1.306, 0.294, 2.268], [-0.302, 0.396, 1.122], [0.825, -0.603, 1.465], [2.101, -0.664, 0.868], [2.504, -0.023, -0.005], [2.792, -1.947, 1.096], [-0.605, -0.246, -0.099], [-0.92, 0.661, -0.954], [-0.834, 1.882, -0.88], [-1.207, 0.125, -2.398], [0.342, -0.404, -3.253], [-2.558, 1.668, 3.317], [-1.419, 2.466, 2.259], [-1.729, -0.327, 2.281], [0.197, 1.227, 1.169], [1.206, -0.375, 2.746], [0.32, -1.855, 1.805], [3.707, -1.913, 0.417], [-1.589, 0.72, -2.893], [-1.769, -1.146, -2.288], [1.176, -1.344, -2.679], [1.207, 0.746, -3.278], [0.169, -1.038, -4.564]],
 "forces": [[-19.4, -76.1, 66.9], [394.0, 713.0, -106.1], [30.4, -186.1, 79.3], [-43.3, -75.8, 208.2], [31.9, -136.1, -20.1], [34.1, 85.2, -60.3], [59.0, 42.7, -45.3], [-34.1, 22.3, 12.2], [-13.0, 52.7, -140.3], [-6.7, -31.4, 29.0], [132.4, -333.9, 247.4], [4.7, 18.0, -19.7], [-3.2, -5.6, -13.0], [28.9, 34.1, -24.8], [-421.4, -642.3, 46.0], [40.9, 122.0, -26.8], [-26.1, -9.5, -77.5], [38.8, 88.2, -35.9], [-94.5, 4.6, 67.4], [-173.4, 230.2, -192.2], [24.3, 95.0, -11.0], [19.0, -36.9, 34.7], [8.1, 18.0, -9.9], [-11.6, 7.7, -8.2]]}